Bond dissociation enthalpies of CC(=O)C=CC1CC1c1ccc(C#N)cc1 (computed, gas phase, 298.15 K, ±3 kJ/mol)

bond,radicals formed,bond dissociation enthalpy (kJ/mol)
C-C,CC(=O)C=CC1CC1c1cc[c]cc1 + [C]#N,559.6
C-H,CC(=O)C=CC1CC1c1c[c]c(C#N)cc1 + [H],478.7
C-C,CC(=O)C=CC1[CH]C1 + N#Cc1cc[c]cc1,475.8
C-H,CC(=O)C=CC1CC1c1[c]cc(C#N)cc1 + [H],471.5
C-H,CC(=O)[C]=CC1CC1c1ccc(C#N)cc1 + [H],468.3
C-C,[CH]=CC(C)=O + N#Cc1ccc(C2[CH]C2)cc1,463.1
C-H,CC(=O)C=CC1[CH]C1c1ccc(C#N)cc1 + [H],456.4
C-H,CC(=O)C=[C]C1CC1c1ccc(C#N)cc1 + [H],448.6
C-C,C[C]=O + [CH]=CC1CC1c1ccc(C#N)cc1,405.9
C-H,[CH2]C(=O)C=CC1CC1c1ccc(C#N)cc1 + [H],403.5
C-H,CC(=O)C=CC1C[C]1c1ccc(C#N)cc1 + [H],402.7
C-H,CC(=O)C=C[C]1CC1c1ccc(C#N)cc1 + [H],389.7
C-C,[CH3] + N#Cc1ccc(C2CC2C=C[C]=O)cc1,353.1